Isomers (calculated, isolated molecules, 298.15 K)

C6H10O3S (±0.2 kcal/mol)

isomer	enthalpy above the lowest of these (kcal/mol)
O=C(O)[C@H]1CCC[C@@H](S)O1	0.3
O=C(O)[C@H]1CCC[C@H](S)O1	0.0

C9H21NOSi2 (±0.2 kcal/mol)

isomer	enthalpy above the lowest of these (kcal/mol)
C[Si](C)(C)/C=N\C(=O)C[Si](C)(C)C	0.1
C[Si](C)(C)/C=N/C(=O)C[Si](C)(C)C	0.0

C5H9FN2O (±0.4 kcal/mol)

isomer	enthalpy above the lowest of these (kcal/mol)
COC[C@](N)(C#N)CF	22.9
CO[C@](N)(C#N)CCF	18.6
CN(C)C[C@](O)(F)C#N	16.8
COCC[C@](N)(F)C#N	15.8
NC/C=N/C(=O)CCF	12.6
N#C[C@](N)(CF)CCO	12.1
N#C[C@](N)(CO)CCF	9.4
N#C[C@](O)(CF)CCN	9.0
N#C[C@](N)(F)CCCO	7.1
N#CC[C@](N)(O)CCF	0.3
CC(=O)NC/C=N/CF	0.2
CN(/C=C/C(N)=O)CF	0.0

C7H11ClO2S (±0.2 kcal/mol)

isomer	enthalpy above the lowest of these (kcal/mol)
C=CO[C@H](/C=C/CCl)[S@](C)=O	0.8
C=CO[C@H](/C=C\CCl)[S@](C)=O	0.3
C=CO[C@H](/C=C/CCl)[S@@](C)=O	0.2
C=CO[C@H](/C=C\CCl)[S@@](C)=O	0.0

C3H3N5O (±0.4 kcal/mol)

isomer	enthalpy above the lowest of these (kcal/mol)
N#CNNc1cnno1	25.5
CN(C#N)c1nnno1	10.6
N#COCc1nn[nH]n1	0.0

C4H6ClFO2 (±0.4 kcal/mol)

isomer	enthalpy above the lowest of these (kcal/mol)
COC(=O)[C@H](Cl)CF	15.0
COC(=O)[C@H](F)CCl	14.6
COC(=O)C[C@H](F)Cl	9.5
CC(=O)O[C@H](Cl)CF	8.3
O=C(O)[C@H](F)CCCl	2.4
O=C(O)C[C@H](Cl)CF	0.0